# Electron affinities of radicals (computed, gas phase, 298.15 K, ±2 kJ/mol)

| radical | anion | electron affinity (kJ/mol) |
| --- | --- | --- |
| [CH2]S(=O)C=CC(=C)CO | C=C(C=CS([CH2-])=O)CO | 201 |
| C=C(C=CS(C)=O)C[O] | C=C(C=CS(C)=O)C[O-] | 250 |
| C[N]c1ccc(N)nn1 | C[N-]c1ccc(N)nn1 | 179 |
| CNc1ccc([NH])nn1 | CNc1ccc([NH-])nn1 | 180 |
| CC(C)([O])CC(F)(F)F | CC(C)([O-])CC(F)(F)F | 233 |
| CN(C)[CH]S(=O)(=O)NCCN | CN(C)[CH-]S(=O)(=O)NCCN | 163 |
| CN(C)CS(=O)(=O)[N]CCN | CN(C)CS(=O)(=O)[N-]CCN | 299 |